**Calculated tautomeric equilibria (isolated molecules, 298.15 K, ±0.014 to 0.03 eV)**

tautomer A	tautomer B	ΔH (A to B) (eV)	ΔG (A to B) (eV)	B at equilibrium (%)
FC(F)(F)c1c[nH]c(-c2ccccc2)n1	FC(F)(F)c1cnc(-c2ccccc2)[nH]1	0.109	0.107	2
FC(F)(F)c1c[nH]c(Cc2ccccc2)n1	FC(F)(F)c1cnc(Cc2ccccc2)[nH]1	0.075	0.072	6
FC(F)(F)c1c[nH]c(Cc2ccccc2)n1	FC(F)(F)C1=CNC(=Cc2ccccc2)N1	1.043	1.037	<1
FC(F)(F)c1c[nH]cn1	FC(F)(F)c1cnc[nH]1	0.077	0.072	6
Fc1c[nH]c(Br)n1	Fc1cnc(Br)[nH]1	0.188	0.184	<1
Fc1c[nH]c(C(F)(F)F)n1	Fc1cnc(C(F)(F)F)[nH]1	0.196	0.193	<1
Fc1c[nH]c(Cl)n1	Fc1cnc(Cl)[nH]1	0.189	0.185	<1
Fc1c[nH]c(S)n1	Fc1cnc(S)[nH]1	0.200	0.199	<1
Fc1c[nH]c(S)n1	Fc1c[nH]c(=S)[nH]1	-0.036	0.010	40